Reaction thermochemistry (computed, gas phase, 298.15 K, machine-learned potential, ±0.6 kcal/mol):

| reaction | reaction enthalpy (kcal/mol) | ΔG (kcal/mol) |
| --- | --- | --- |
| ON=Cc1nncs1 + hydrogen ([H][H]) ⇌ ONCc1nncs1 | -13.5 | -4.9 |
| ON=Cc1nncs1 + methane (C) ⇌ C=NO + Cc1nncs1 | 5.8 | 3.6 |
| ON=Cc1nncs1 + chlorine (ClCl) ⇌ ON=Cc1nnc(Cl)s1 + hydrogen chloride (Cl) | -25.4 | -24.6 |
| ON=Cc1nncs1 + nitric acid (O[N+](=O)[O-]) ⇌ O=[N+]([O-])c1nnc(C=NO)s1 + water (O) | -19.8 | -18.2 |
| ON=Cc1nnn[nH]1 + hydrogen ([H][H]) ⇌ ONCc1nnn[nH]1 | -14.5 | -6.3 |
| ON=Cc1nnn[nH]1 + methane (C) ⇌ C=NO + Cc1nnn[nH]1 | 6.4 | 3.5 |
| ON=Cc1nnoc1C(F)F + hydrogen ([H][H]) ⇌ ONCc1nnoc1C(F)F | -14.9 | -5.8 |
| ON=Cc1nnoc1C(F)F + methane (C) ⇌ Cc1onnc1C=NO + FCF | -1.2 | -2.7 |
| ON=Cc1nnoc1C(F)F + chlorine (ClCl) ⇌ ON=Cc1nnoc1C(F)(F)Cl + hydrogen chloride (Cl) | -25.4 | -24.1 |
| ON=Cc1nnon1 + methane (C) ⇌ C=NO + Cc1nnon1 | 1.3 | -0.8 |
| ON=Cc1nnon1 + hydrogen ([H][H]) ⇌ ONCc1nnon1 | -16.5 | -8.2 |